Enthalpies of isomers, computed (isolated molecules, 298.15 K):

**C13H21N5OS (±1.3 kJ/mol)**

| isomer | ΔH relative to the lowest isomer listed (kJ/mol) |
| --- | --- |
| CC[C@]1(SC)C[C@H](C(=O)N(C)c2ncnc(C)n2)CN1 | 0.0 |
| CC[C@]1(SC)C[C@@H](C(=O)N(C)c2ncnc(C)n2)CN1 | 1.7 |

**C8H8N2S (±0.9 kJ/mol)**

| isomer | ΔH relative to the lowest isomer listed (kJ/mol) |
| --- | --- |
| C/N=C(\C#N)Cc1cccs1 | 0.0 |
| C/N=C(/C#N)Cc1cccs1 | 15.9 |

**C11H10N4O2S (±1.2 kJ/mol)**

| isomer | ΔH relative to the lowest isomer listed (kJ/mol) |
| --- | --- |
| COC(=O)c1nccc(/C=C/c2nnsn2)c1C | 0.0 |
| COC(=O)c1nccc(/C=C\c2nnsn2)c1C | 13.5 |

**C13H12O2 (±1 kJ/mol)**

| isomer | ΔH relative to the lowest isomer listed (kJ/mol) |
| --- | --- |
| C#CCc1cccc(/C=C/C(=O)OC)c1 | 0.0 |
| C#CCc1cccc(/C=C\C(=O)OC)c1 | 20.7 |

**C10H14BNO2S2 (±1.1 kJ/mol)**

| isomer | ΔH relative to the lowest isomer listed (kJ/mol) |
| --- | --- |
| OB(O)c1csc(S[C@]23CC[C@H]2CNC3)c1 | 0.0 |
| OB(O)c1csc(S[C@]23CC[C@@H]2CNC3)c1 | 100.2 |

**C17H23NS2 (±1.3 kJ/mol)**

| isomer | ΔH relative to the lowest isomer listed (kJ/mol) |
| --- | --- |
| c1cc2c(c(N[C@]34CSC[C@H]3CCCS4)c1)CCCC2 | 0.0 |
| c1cc2c(c(N[C@]34CSC[C@@H]3CCCS4)c1)CCCC2 | 0.8 |

**C12H21BN4O3S2 (±1.3 kJ/mol)**

| isomer | ΔH relative to the lowest isomer listed (kJ/mol) |
| --- | --- |
| OB(O)[C@H]1CS[C@H]2[C@H]([C@@H](S)CCc3nnn[nH]3)CCO[C@@H]2C1 | 0.0 |
| OB(O)[C@H]1CS[C@H]2[C@@H]([C@H](S)CCc3nnn[nH]3)CCO[C@@H]2C1 | 35.4 |
| OB(O)[C@H]1CS[C@H]2[C@H]([C@@H](S)CCc3nnn[nH]3)CCO[C@H]2C1 | 41.0 |
| OB(O)[C@H]1CS[C@H]2[C@H]([C@H](S)CCc3nnn[nH]3)CCO[C@H]2C1 | 41.6 |

**C14H13N (±3 kJ/mol)**

| isomer | ΔH relative to the lowest isomer listed (kJ/mol) |
| --- | --- |
| C=CC[C@H]1C=C(c2ccc(C#N)cc2)C1 | 0.0 |
| C=CCC1=C[C@H](c2ccc(C#N)cc2)C1 | 11.8 |
| N#Cc1ccc([C@H]2C=C(C3CC3)C2)cc1 | 34.3 |